Reaction thermochemistry, computed (isolated molecules, 298.15 K, ±0.8 kcal/mol)

reaction,type,heat of reaction (kcal/mol),Gibbs energy of reaction (kcal/mol)
O=Cc1cnc(F)cn1 + NO → ON=Cc1cnc(F)cn1 + O,oxime formation,-14.0,-12.8
O=[N+]([O-])c1cnc(-c2ccccc2)cn1 + ClCl → O=[N+]([O-])c1cnc(-c2cccc(Cl)c2)cn1 + Cl,chlorination of the aromatic ring,-28.7,-28.1
O=[N+]([O-])c1cnc(F)cn1 + O[N+](=O)[O-] → O=[N+]([O-])c1ncc(F)nc1[N+](=O)[O-] + O,nitration of the aromatic ring with nitric acid,-16.4,-15.1